## Geometry and vibrations, computed (isolated molecules, Å, at the energy minimum)

### O=[N+]([O-])[C@]12CCCN[C@]1(CO)C[C@H](CN[C@@H]1CO[C@@H]3CCC[C@H]13)C2, C17H29N3O4

53
C17H29N3O4
H -2.548 -1.319 1.158
C 4.306 0.971 1.466
H -4.614 -1.838 -0.431
H 1.585 1.379 0.291
O -3.914 -2.464 -0.672
N 1.442 0.752 1.072
H 4.344 1.887 0.878
C 2.212 -0.461 0.886
H 6.364 0.461 1.037
O -2.791 2.428 -0.010
C -0.732 -0.366 0.327
H -4.292 1.431 -3.893
C -2.938 -0.259 -0.692
H 1.325 -1.962 2.247
H -0.121 0.158 2.309
O 3.305 -2.244 1.892
H -2.360 -0.040 -3.439
H -1.803 1.626 -3.390
C 2.223 -1.360 2.117
C 5.683 0.462 1.892
H 3.698 1.178 2.348
H 6.260 -1.608 2.397
H 6.139 1.063 2.677
C 4.360 -1.478 1.305
H -2.511 0.436 1.323
H 3.958 -0.123 -0.371
H -3.143 -1.641 -2.395
H -5.799 0.929 -1.938
H 1.857 -1.069 0.042
H -0.447 1.545 1.297
H 4.900 -0.961 3.310
H -1.981 -2.162 -1.177
C -3.906 1.380 -2.874
C 0.018 0.556 1.300
C -2.449 0.901 -2.897
C 3.711 -0.209 0.687
N -1.965 2.095 -0.849
O -1.099 2.840 -1.278
H -4.414 0.990 -0.099
C -4.817 0.472 -2.038
C -0.621 0.087 -1.154
C 5.382 -0.969 2.330
H -3.944 2.396 -2.475
H 4.828 -2.118 0.558
H -0.321 -1.371 0.423
H 2.375 -0.749 3.016
H 0.176 0.808 -1.327
C -2.248 -0.395 0.669
H -0.443 -0.758 -1.819
C -1.988 0.674 -1.466
H -4.966 -0.473 -2.564
C -2.944 -1.677 -1.322
N -4.331 0.169 -0.682

Vibrational wavenumbers, cm⁻¹: 19, 27, 35, 61, 69, 75, 112, 133, 143, 172, 185, 187, 196, 225, 258, 283, 306, 313, 350, 365, 373, 377, 400, 406, 425, 434, 452, 497, 519, 522, 542, 566, 583, 599, 621, 641, 649, 662, 706, 733, 752, 784, 801, 825, 838, 861, 866, 867, 881, 883, 901, 904, 913, 930, 933, 955, 979, 988, 988, 995, 1022, 1032, 1041, 1045, 1059, 1069, 1092, 1097, 1106, 1112, 1122, 1126, 1148, 1160, 1169, 1182, 1185, 1201, 1205, 1208, 1226, 1235, 1240, 1245, 1253, 1270, 1274, 1286, 1301, 1307, 1315, 1316, 1324, 1331, 1334, 1341, 1345, 1349, 1353, 1361, 1367, 1377, 1381, 1383, 1389, 1389, 1394, 1399, 1413, 1456, 1489, 1491, 1492, 1496, 1497, 1498, 1502, 1504, 1508, 1512, 1515, 1526, 1538, 1590, 2955, 2992, 3027, 3031, 3036, 3039, 3048, 3049, 3057, 3061, 3062, 3068, 3071, 3074, 3082, 3083, 3090, 3100, 3104, 3105, 3106, 3109, 3117, 3118, 3123, 3126, 3531, 3562, 3670
Zero-point energy: 1233.1 kJ/mol
Entropy at 298.15 K (vibrations below 60 cm^-1 counted as 60): 628.5 J/(mol K)
Rotational constants (GHz): 0.568, 0.113, 0.103

### O=[N+]([O-])[C@]12CCCN[C@]1(CO)C[C@@H](CN[C@@H]1CO[C@@H]3CCC[C@@H]13)C2, C17H29N3O4

53
C17H29N3O4
N -1.582 -1.357 -0.002
O -1.968 3.684 2.795
H 2.263 -4.966 -0.513
C -1.508 1.074 1.762
H -2.930 1.751 0.295
C -0.953 1.743 -0.568
C -2.564 -0.281 -0.137
C -0.481 2.195 1.755
H -1.830 -1.490 -3.194
C 2.093 -4.164 -1.229
H 1.594 -2.947 0.556
H 2.248 3.641 3.240
H 3.056 -3.935 -1.682
C 0.214 2.003 0.393
C 2.072 3.390 1.109
C -2.059 1.091 0.316
H 0.577 3.906 -0.192
H -2.038 -2.186 0.354
H -2.940 -0.198 -1.164
H -2.728 -2.528 -2.070
H 0.455 -0.163 0.519
H 1.960 1.528 -1.078
C 1.080 0.719 0.404
C 1.063 -4.612 -2.312
H -0.271 -0.861 -1.538
H -0.489 -3.691 -0.504
C 0.070 -2.899 -1.021
C 1.450 3.549 2.502
C -0.858 -1.720 -1.211
H -2.277 1.225 2.515
H 1.805 0.733 1.220
H 1.540 -4.931 -3.236
H 2.017 -1.990 -0.861
H 0.437 -5.426 -1.947
H 2.824 2.599 1.137
C 0.523 2.386 2.878
H 1.086 1.461 2.998
O 1.750 0.613 -0.836
H 0.802 -2.603 -3.000
N 1.123 3.084 0.025
H -1.312 2.673 -1.001
O -1.094 -3.414 -2.949
H 2.596 4.304 0.833
H -3.423 -0.534 0.487
C -1.731 -2.242 -2.408
N -1.328 3.493 1.775
H -1.007 0.127 1.962
C 0.227 -3.362 -2.445
C 1.505 -2.893 -0.527
O -1.326 4.257 0.819
H 0.883 4.482 2.541
H 0.009 2.582 3.818
H -0.630 1.103 -1.385

Vibrational wavenumbers, cm⁻¹: 31, 33, 44, 66, 74, 88, 105, 127, 140, 154, 164, 170, 209, 217, 235, 282, 298, 308, 325, 346, 372, 376, 389, 399, 421, 434, 444, 459, 512, 537, 547, 579, 590, 602, 614, 630, 640, 651, 663, 750, 763, 765, 792, 813, 828, 849, 864, 865, 874, 884, 897, 906, 913, 930, 957, 969, 976, 982, 996, 1000, 1009, 1021, 1035, 1048, 1072, 1087, 1091, 1102, 1112, 1125, 1142, 1143, 1158, 1164, 1175, 1184, 1191, 1193, 1202, 1210, 1217, 1238, 1244, 1253, 1260, 1268, 1274, 1276, 1284, 1309, 1312, 1320, 1324, 1328, 1332, 1346, 1352, 1356, 1362, 1362, 1378, 1381, 1383, 1388, 1390, 1393, 1414, 1418, 1439, 1457, 1488, 1491, 1494, 1497, 1500, 1506, 1508, 1510, 1512, 1517, 1520, 1525, 1551, 1591, 2943, 2984, 2991, 3024, 3035, 3037, 3038, 3051, 3060, 3062, 3063, 3069, 3072, 3072, 3076, 3085, 3089, 3095, 3102, 3103, 3117, 3119, 3125, 3128, 3133, 3140, 3528, 3554, 3675
Zero-point energy: 1233.0 kJ/mol
Entropy at 298.15 K (vibrations below 60 cm^-1 counted as 60): 631.0 J/(mol K)
Rotational constants (GHz): 0.509, 0.139, 0.123

### C#C[C@H](C=C)N/C=C\C(=O)O, C8H9NO2

20
C8H9NO2
H -0.212 0.068 4.059
H -1.241 -1.914 0.639
H 0.554 -1.436 2.302
C -0.894 -0.886 0.762
N 0.128 -0.692 -0.257
O 1.051 -0.972 -2.799
H 2.378 0.030 -4.302
C -0.700 0.053 3.096
C -0.287 -0.772 2.139
H 2.168 1.762 -1.317
H -3.784 1.413 0.199
C -2.968 0.757 0.375
H -1.534 0.722 2.937
C 0.845 0.451 -0.322
C 1.644 0.077 -2.594
O 2.429 0.627 -3.546
H 0.809 1.063 0.570
H 0.060 -1.204 -1.128
C 1.599 0.850 -1.377
C -2.046 0.006 0.565

Vibrational wavenumbers, cm⁻¹: 33, 53, 83, 111, 140, 167, 200, 267, 349, 360, 376, 446, 546, 579, 587, 602, 658, 665, 689, 699, 750, 802, 807, 872, 932, 963, 981, 1008, 1019, 1085, 1127, 1169, 1184, 1278, 1317, 1335, 1345, 1385, 1412, 1448, 1529, 1680, 1694, 1742, 2172, 3055, 3153, 3173, 3183, 3247, 3250, 3461, 3521, 3784
Zero-point energy: 409.6 kJ/mol
Entropy at 298.15 K (vibrations below 60 cm^-1 counted as 60): 442.6 J/(mol K)
Rotational constants (GHz): 2.315, 0.532, 0.495

### Cc1cccc(S)c1Br, C7H7BrS

16
C7H7BrS
C -0.545 0.865 1.730
C -1.044 -0.317 1.171
H 0.257 -0.543 -2.793
C -0.518 -0.743 -0.051
H 1.476 -1.479 -1.949
H 1.719 1.711 -0.637
H -2.485 -2.154 1.265
Br -1.151 -2.337 -0.859
S -2.294 -1.130 2.100
H 1.805 0.205 -2.378
C 0.948 1.145 -0.132
H -0.944 1.206 2.675
C 0.480 -0.026 -0.721
C 1.038 -0.485 -2.035
C 0.441 1.588 1.084
H 0.816 2.498 1.529

Vibrational wavenumbers, cm⁻¹: 87, 109, 177, 195, 214, 236, 242, 334, 403, 469, 501, 524, 548, 713, 734, 782, 871, 901, 937, 987, 1027, 1047, 1063, 1122, 1178, 1213, 1280, 1297, 1421, 1438, 1484, 1489, 1504, 1616, 1623, 2718, 3044, 3110, 3136, 3183, 3190, 3209
Zero-point energy: 307.2 kJ/mol
Entropy at 298.15 K (vibrations below 60 cm^-1 counted as 60): 402.5 J/(mol K)
Rotational constants (GHz): 1.178, 0.983, 0.538

### c1ccc(C[C@H]2CCC[C@H](C3CC3)C2)cc1, C16H22

38
C16H22
C -2.175 -2.136 1.231
H -1.038 3.910 -0.874
C 3.476 0.902 -0.952
H 4.300 1.132 -1.610
C 0.288 -2.788 2.329
C -0.768 2.902 -0.553
C 2.144 0.566 -1.556
H -0.012 -0.943 -0.900
H -3.140 -1.886 0.807
C -1.235 -1.125 1.437
C -1.581 0.494 -0.487
H 2.095 0.563 -2.639
H 3.470 1.453 -0.022
C -0.657 -3.785 2.117
C -1.920 1.943 -0.846
C -1.891 -3.454 1.566
H 0.736 -0.696 2.163
H -2.821 2.258 -0.314
H 1.081 0.993 0.213
H -2.507 0.590 1.445
C -0.279 0.079 -1.176
C 0.514 2.452 -1.246
H -0.794 0.954 1.485
H -2.381 -0.149 -0.868
H 3.453 -1.238 -1.567
H -0.441 0.083 -2.259
C -0.003 -1.469 1.991
H 0.374 2.498 -2.332
H 1.339 3.125 -1.004
C 0.884 1.020 -0.867
C 2.969 -0.517 -0.926
C -1.537 0.293 1.037
H -2.150 1.991 -1.915
H -0.436 -4.809 2.381
H -0.595 2.959 0.525
H -2.634 -4.223 1.404
H 1.248 -3.033 2.761
H 2.623 -0.910 0.020

Vibrational wavenumbers, cm⁻¹: 20, 42, 66, 85, 104, 143, 162, 222, 246, 279, 342, 355, 370, 411, 421, 435, 470, 482, 503, 586, 624, 631, 711, 749, 774, 803, 826, 829, 833, 855, 858, 877, 893, 905, 924, 946, 953, 981, 986, 1000, 1003, 1017, 1019, 1048, 1050, 1065, 1071, 1080, 1094, 1120, 1136, 1139, 1152, 1169, 1174, 1198, 1200, 1216, 1223, 1231, 1235, 1283, 1291, 1296, 1317, 1333, 1335, 1358, 1367, 1373, 1381, 1386, 1391, 1402, 1437, 1473, 1485, 1485, 1487, 1497, 1499, 1507, 1518, 1532, 1632, 1653, 2989, 3006, 3011, 3014, 3027, 3028, 3032, 3063, 3066, 3072, 3076, 3088, 3136, 3138, 3142, 3164, 3166, 3184, 3193, 3206, 3222, 3235
Zero-point energy: 899.1 kJ/mol
Entropy at 298.15 K (vibrations below 60 cm^-1 counted as 60): 500.6 J/(mol K)
Rotational constants (GHz): 0.748, 0.376, 0.277